Conformers (computed, isolated molecules, atoms numbered as in the SMILES, hydrogens last, from a machine-learned potential, ±0.4 kJ/mol):

**CC[C@H]1C=C[C@@H](C(C)C)C=C1**

conformer	shape	ΔE (kJ/mol)
1	C1-C2-C3-C4 -62°; C5-C6-C7-C8 -170°	0.0
2	C1-C2-C3-C4 63°; C5-C6-C7-C8 60°	1.5
3	C1-C2-C3-C4 172°; C5-C6-C7-C8 60°	1.5
4	C1-C2-C3-C4 -63°; C5-C6-C7-C8 -179°	3.4
5	C1-C2-C3-C4 174°; C5-C6-C7-C8 -57°	5.2

**CC[C@H]1C=C[C@@H](C(F)F)C=C1**

conformer	shape	ΔE (kJ/mol)
1	C1-C2-C3-C4 -63°; C5-C6-C7-F8 -59°	0.0
2	C1-C2-C3-C4 63°; C5-C6-C7-F8 -59°	2.1
3	C1-C2-C3-C4 -63°; C5-C6-C7-F8 58°	4.7
4	C1-C2-C3-C4 62°; C5-C6-C7-F8 -175°	6.6

**CC[C@H]1C=C[C@H](C(F)F)C=C1**

conformer	shape	ΔE (kJ/mol)
1	C1-C2-C3-C4 -63°; C5-C6-C7-F8 59°	0.0
2	C1-C2-C3-C4 172°; C5-C6-C7-F8 177°	1.8
3	C1-C2-C3-C4 -63°; C5-C6-C7-F8 173°	5.4
4	C1-C2-C3-C4 171°; C5-C6-C7-F8 173°	7.3

**CC[C@H]1C=C[C@H]([C@@H]2CO2)C=C1**

conformer	shape	ΔE (kJ/mol)
1	C1-C2-C3-C4 -62°; C5-C6-C7-C8 144°	0.0
2	C1-C2-C3-C4 -62°; C5-C6-C7-C8 -97°	1.7
3	C1-C2-C3-C4 64°; C5-C6-C7-C8 144°	1.8
4	C1-C2-C3-C4 173°; C5-C6-C7-C8 -97°	3.5
5	C1-C2-C3-C4 -63°; C5-C6-C7-C8 15°	7.9

**CC[C@H]1C=C[C@@H](CC(C)=O)C=C1**

conformer	shape	ΔE (kJ/mol)
1	C1-C2-C3-C4 -62°; C5-C6-C7-C8 -67°; C6-C7-C8-C9 166°	0.0
2	C1-C2-C3-C4 173°; C5-C6-C7-C8 -169°; C6-C7-C8-C9 -167°	2.4
3	C1-C2-C3-C4 63°; C5-C6-C7-C8 -170°; C6-C7-C8-C9 -167°	2.4
4	C1-C2-C3-C4 -65°; C5-C6-C7-C8 59°; C6-C7-C8-C9 95°	5.2

**CC[C@H]1C=C[C@H](CC(C)=O)C=C1**

conformer	shape	ΔE (kJ/mol)
1	C1-C2-C3-C4 -62°; C5-C6-C7-C8 66°; C6-C7-C8-C9 -167°	0.0
2	C1-C2-C3-C4 172°; C5-C6-C7-C8 67°; C6-C7-C8-C9 -167°	1.9
3	C1-C2-C3-C4 64°; C5-C6-C7-C8 67°; C6-C7-C8-C9 -167°	1.9
4	C1-C2-C3-C4 -62°; C5-C6-C7-C8 -79°; C6-C7-C8-C9 63°	6.6